Calculated electron affinities of radicals (isolated molecules, 298.15 K, ±0.7 kcal/mol):

{"radical": "O=C([N]C1CCOC2CCC2C1)c1ccccn1", "anion": "O=C([N-]C1CCOC2CCC2C1)c1ccccn1", "electron_affinity_kcal_per_mol": 68.4}